Geometry of O=Cc1ccc2ccoc2c1, C9H6O2 (computed, isolated molecules, Å, at the energy minimum):

Rotational constants (GHz): 2.893, 0.785, 0.617

17
O=Cc1ccc2ccoc2c1 C9H6O2
H 0.186 -3.464 2.040
C 0.115 -0.286 1.192
C -0.247 1.590 -2.602
C -0.126 0.911 -1.297
C 0.152 -2.463 1.651
H -0.222 -1.069 -2.143
H -0.227 2.693 -2.557
H -0.006 2.769 -0.232
C -0.007 -1.037 0.014
O -0.362 1.017 -3.662
C 0.115 1.109 1.116
H 0.327 -1.073 3.305
C -0.129 -0.481 -1.242
O 0.015 -2.370 0.295
C 0.218 -1.254 2.251
C -0.006 1.691 -0.135
H 0.205 1.716 2.005